# Enthalpies of isomers (calculated, isolated molecules, 298.15 K)

## C9H18N2 (±0.9 kJ/mol)

isomer: relative enthalpy (kJ/mol)
C1CC[C@H]2CNCNC[C@@H]2C1: 3
C1CC[C@@H]2CNCNC[C@@H]2C1: 0

## C8H9N5 (±2 kJ/mol)

c1ccc(CNc2nnn[nH]2)cc1: 101
CN(C)c1ncnc2cncnc12: 0

## C8H16OSi (±0.8 kJ/mol)

C[Si](C)(C)C/C=C\[C@H]1CO1: 3
C[Si](C)(C)C/C=C/[C@H]1CO1: 0

## C17H19N3O4 (±4 kJ/mol)

CC(=O)Nc1c(NC(=O)Nc2ccccc2)cccc1OCCO: 0
CCc1c(NC)cnc(N)c1OC(=O)c1ccccc1C(=O)OC: 29
CC(C)[C@H]1O[C@](O)(/C=N/O)[C@H]1C(=O)Nc1nccc2ccccc12: 208
O=C(Cc1cc(/C=C/c2cnoc2)cnc1NO)[C@H]1CCCCO1: 417
CCOc1cc(N[C@H]2COCCc3ccnnc32)cc(C(=O)O)c1: 185
CCO[C@H]1CC[C@@H](C(=O)Oc2cccnc2/C=C/c2ncc[nH]2)O1: 120